**Reaction enthalpies from bond strengths (computed, gas phase, 298.15 K, bond dissociation enthalpies in kJ/mol, from a machine-learned potential, ±2 kJ/mol)**

O=C(NCF)OCBr + hydrogen fluoride (F) -> FCBr + O=C(O)NCF; broken C-O in O=C(NCF)OCBr 368.7, F-H in hydrogen fluoride (F) 570.3; formed C-F in FCBr 458.1, O-H in O=C(O)NCF 465.3; ΔH 939.0 - 923.4 = 15.6 kJ/mol

COC(=O)CCC(C)C(=O)OC + hydrogen chloride (Cl) -> COC(=O)CCC(C)(Cl)C(=O)OC + hydrogen ([H][H]); broken C-H in COC(=O)CCC(C)C(=O)OC 382.2, Cl-H in hydrogen chloride (Cl) 431.1; formed C-Cl in COC(=O)CCC(C)(Cl)C(=O)OC 314.1, H-H in hydrogen ([H][H]) 435.4; ΔH 813.3 - 749.5 = 63.8 kJ/mol

C=CC(O)C(=O)OCC(=O)O + methane (C) -> methanol (CO) + C=CCC(=O)OCC(=O)O; broken O-C in C=CC(O)C(=O)OCC(=O)O 327.6, C-H in methane (C) 438.0; formed O-C in methanol (CO) 384.1, C-H in C=CCC(=O)OCC(=O)O 348.4; ΔH 765.6 - 732.5 = 33.1 kJ/mol

C=C(C)CN=CB(O)O + hydrogen bromide (Br) -> bromomethane (CBr) + C=CCN=CB(O)O; broken C-C in C=C(C)CN=CB(O)O 423.6, Br-H in hydrogen bromide (Br) 364.7; formed C-Br in bromomethane (CBr) 293.5, C-H in C=CCN=CB(O)O 458.4; ΔH 788.3 - 751.9 = 36.4 kJ/mol

NCN1CC([N+](=O)[O-])CC1=O + methane (C) -> ethylamine (CCN) + O=C1CC([N+](=O)[O-])CN1; broken C-N in NCN1CC([N+](=O)[O-])CC1=O 380.8, C-H in methane (C) 438.0; formed C-C in ethylamine (CCN) 345.1, N-H in O=C1CC([N+](=O)[O-])CN1 451.8; ΔH 818.8 - 796.9 = 21.9 kJ/mol